Calculated bond lengths and angles (gas phase, atoms numbered as in the SMILES, hydrogens last)

**COCC/C=N/O**

bond: length (Å)
C1-O2: 1.408
O2-C3: 1.410
C3-C4: 1.516
C4-C5: 1.492
C5=N6: 1.273
N6-O7: 1.405

angle: value (degrees)
C1-O2-C3: 111.8
O2-C3-C4: 108.2
C3-C4-C5: 111.8
C4-C5-N6: 119.0
C5-N6-O7: 110.6

**O=C(O)c1ccc2ccc(Cl)cc2n1**

bond: length (Å)
O1=C2: 1.200
C2-O3: 1.333
C2-C4: 1.506
C4:C5: 1.410
C5:C6: 1.368
C6:C7: 1.413
C7:C8: 1.416
C8:C9: 1.369
C9:C10: 1.413
C10-Cl11: 1.727
C10:C12: 1.368
C12:C13: 1.414
C13:N14: 1.360
N14:C4: 1.315
C13:C7: 1.417

angle: value (degrees)
O1-C2-O3: 123.4
O1-C2-C4: 122.7
O3-C2-C4: 113.9
C2-C4-C5: 119.7
C2-C4-N14: 115.7
C5-C4-N14: 124.6
C4-C5-C6: 118.0
C5-C6-C7: 119.5
C6-C7-C8: 123.0
C6-C7-C13: 118.1
C8-C7-C13: 118.9
C7-C8-C9: 120.7
C8-C9-C10: 119.5
C9-C10-Cl11: 118.3

**COC(=O)C[C@@H](c1cccnc1)c1csc(/N=C\[C@H]2CN2)n1**

bond: length (Å)
C1-O2: 1.432
O2-C3: 1.340
C3=O4: 1.208
C3-C5: 1.506
C5-C6: 1.539
C6-C7: 1.512
C7:C8: 1.394
C8:C9: 1.387
C9:C10: 1.391
C10:N11: 1.334
N11:C12: 1.335
C6-C13: 1.505
C13:C14: 1.362
C14:S15: 1.718
S15:C16: 1.729
C16-N17: 1.392
N17=C18: 1.280
C18-C19: 1.473
C19-C20: 1.484
C20-N21: 1.459
C16:N22: 1.303
C12:C7: 1.392
N22:C13: 1.376
N21-C19: 1.477

angle: value (degrees)
C1-O2-C3: 114.8
O2-C3-O4: 123.0
O2-C3-C5: 111.6
O4-C3-C5: 125.4
C3-C5-C6: 113.3
C5-C6-C7: 109.8
C5-C6-C13: 110.4
C7-C6-C13: 112.0
C6-C7-C8: 122.2
C6-C7-C12: 120.2
C8-C7-C12: 117.6
C7-C8-C9: 118.7
C8-C9-C10: 118.9
C9-C10-N11: 123.4

**N#CC/C=N/OC(=O)CN**

bond: length (Å)
N1#C2: 1.155
C2-C3: 1.464
C3-C4: 1.499
C4=N5: 1.271
N5-O6: 1.409
O6-C7: 1.374
C7=O8: 1.191
C7-C9: 1.517
C9-N10: 1.443

angle: value (degrees)
N1-C2-C3: 178.9
C2-C3-C4: 111.3
C3-C4-N5: 117.3
C4-N5-O6: 109.0
N5-O6-C7: 112.6
O6-C7-O8: 125.1
O6-C7-C9: 108.4
O8-C7-C9: 126.5
C7-C9-N10: 114.7

**C[S@@](=O)CSSCC1CCC1**

bond: length (Å)
C1-S2: 1.792
S2=O3: 1.483
S2-C4: 1.818
C4-S5: 1.808
S5-S6: 2.029
S6-C7: 1.819
C7-C8: 1.512
C8-C9: 1.546
C9-C10: 1.545
C10-C11: 1.544
C11-C8: 1.548

angle: value (degrees)
C1-S2-O3: 106.4
C1-S2-C4: 97.3
O3-S2-C4: 108.2
S2-C4-S5: 117.5
C4-S5-S6: 104.0
S5-S6-C7: 104.3
S6-C7-C8: 108.2
C7-C8-C9: 118.2
C7-C8-C11: 117.0
C9-C8-C11: 88.1
C8-C9-C10: 88.3
C9-C10-C11: 88.3
C10-C11-C8: 88.2